**Enthalpies of homolysis, calculated (gas phase, 298.15 K, ±2 kJ/mol)**

**CC(=O)NC(C)CN(C)C**

| bond | radicals formed | enthalpy of homolysis (kJ/mol) |
| --- | --- | --- |
| C-C | [CH3] + CC(CN(C)C)N[C]=O | 367.7 |
| C-N | C[C]=O + CC([NH])CN(C)C | 408.0 |
| C-N | CC([NH])=O + C[CH]CN(C)C | 407.1 |
| C-C | CC(=O)N[CH]CN(C)C + [CH3] | 346.0 |
| C-C | C[CH]NC(C)=O + [CH2]N(C)C | 322.1 |
| C-N | [CH2]C(C)NC(C)=O + C[N]C | 341.3 |
| C-N | C[N]CC(C)NC(C)=O + [CH3] | 328.2 |
| C-H | [CH2]C(=O)NC(C)CN(C)C + [H] | 411.1 |
| N-H | CC(=O)[N]C(C)CN(C)C + [H] | 446.4 |
| C-H | C[C](CN(C)C)NC(C)=O + [H] | 388.4 |
| C-H | [CH2]C(CN(C)C)NC(C)=O + [H] | 432.4 |
| C-H | CC(=O)NC(C)[CH]N(C)C + [H] | 388.5 |
| C-H | [CH2]N(C)CC(C)NC(C)=O + [H] | 397.3 |

**CC(=O)NC(C)CS(C)(=O)=O**

| bond | radicals formed | enthalpy of homolysis (kJ/mol) |
| --- | --- | --- |
| C-C | [CH3] + CC(CS(C)(=O)=O)N[C]=O | 375.2 |
| C-N | C[C]=O + CC([NH])CS(C)(=O)=O | 406.1 |
| C-N | CC([NH])=O + C[CH]CS(C)(=O)=O | 397.2 |
| C-C | CC(=O)N[CH]CS(C)(=O)=O + [CH3] | 338.8 |
| C-C | C[CH]NC(C)=O + [CH2]S(C)(=O)=O | 367.4 |
| C-S | [CH2]C(C)NC(C)=O + C[S](=O)=O | 308.2 |
| C-S | CC(=O)NC(C)C[S](=O)=O + [CH3] | 300.2 |
| C-H | [CH2]C(=O)NC(C)CS(C)(=O)=O + [H] | 412.2 |
| N-H | CC(=O)[N]C(C)CS(C)(=O)=O + [H] | 454.8 |
| C-H | C[C](CS(C)(=O)=O)NC(C)=O + [H] | 385.0 |
| C-H | [CH2]C(CS(C)(=O)=O)NC(C)=O + [H] | 430.1 |
| C-H | CC(=O)NC(C)[CH]S(C)(=O)=O + [H] | 420.9 |
| C-H | [CH2]S(=O)(=O)CC(C)NC(C)=O + [H] | 433.5 |

**CC(=O)NC(C)C[N+](=O)[O-]**

| bond | radicals formed | enthalpy of homolysis (kJ/mol) |
| --- | --- | --- |
| C-C | [CH3] + CC(C[N+](=O)[O-])N[C]=O | 374.2 |
| C-N | C[C]=O + CC([NH])C[N+](=O)[O-] | 408.4 |
| C-N | CC([NH])=O + C[CH]C[N+](=O)[O-] | 401.7 |
| C-C | CC(=O)N[CH]C[N+](=O)[O-] + [CH3] | 348.8 |
| C-C | C[CH]NC(C)=O + [CH2][N+](=O)[O-] | 356.2 |
| C-H | [CH2]C(=O)NC(C)C[N+](=O)[O-] + [H] | 412.5 |
| N-H | CC(=O)[N]C(C)C[N+](=O)[O-] + [H] | 460.8 |
| C-H | C[C](C[N+](=O)[O-])NC(C)=O + [H] | 392.7 |
| C-H | [CH2]C(C[N+](=O)[O-])NC(C)=O + [H] | 430.0 |
| C-H | CC(=O)NC(C)[CH][N+](=O)[O-] + [H] | 414.0 |
| C-N | [CH2]C(C)NC(C)=O + O=[N+][O-] | 262.8 |

**CC(=O)NCC(C)C#N**

| bond | radicals formed | enthalpy of homolysis (kJ/mol) |
| --- | --- | --- |
| C-C | [CH3] + CC(C#N)CN[C]=O | 375.9 |
| C-N | C[C]=O + CC(C#N)C[NH] | 407.6 |
| C-N | CC([NH])=O + [CH2]C(C)C#N | 412.3 |
| C-C | [CH2]NC(C)=O + C[CH]C#N | 320.3 |
| C-C | CC(=O)NC[CH]C#N + [CH3] | 355.3 |
| C-C | C[CH]CNC(C)=O + [C]#N | 506.9 |
| C-H | [CH2]C(=O)NCC(C)C#N + [H] | 412.1 |
| N-H | CC(=O)[N]CC(C)C#N + [H] | 457.7 |
| C-H | CC(=O)N[CH]C(C)C#N + [H] | 398.8 |
| C-H | C[C](C#N)CNC(C)=O + [H] | 384.6 |
| C-H | [CH2]C(C#N)CNC(C)=O + [H] | 430.7 |

**CC(=O)NCC(C)C(C)=O**

| bond | radicals formed | enthalpy of homolysis (kJ/mol) |
| --- | --- | --- |
| C-C | [CH3] + CC(=O)C(C)CN[C]=O | 370.9 |
| C-N | C[C]=O + CC(=O)C(C)C[NH] | 411.7 |
| C-N | CC([NH])=O + [CH2]C(C)C(C)=O | 414.0 |
| C-C | [CH2]NC(C)=O + C[CH]C(C)=O | 318.2 |
| C-C | CC(=O)[CH]CNC(C)=O + [CH3] | 348.1 |
| C-C | C[CH]CNC(C)=O + C[C]=O | 353.6 |
| C-C | CC(=O)NCC(C)[C]=O + [CH3] | 355.4 |
| C-H | [CH2]C(=O)NCC(C)C(C)=O + [H] | 411.8 |
| N-H | CC(=O)[N]CC(C)C(C)=O + [H] | 457.5 |
| C-H | CC(=O)N[CH]C(C)C(C)=O + [H] | 390.3 |
| C-H | C[C](CNC(C)=O)C(C)=O + [H] | 375.3 |
| C-H | [CH2]C(CNC(C)=O)C(C)=O + [H] | 424.8 |
| C-H | [CH2]C(=O)C(C)CNC(C)=O + [H] | 408.7 |

**CC(=O)NCC(C)C(F)(F)F**

| bond | radicals formed | enthalpy of homolysis (kJ/mol) |
| --- | --- | --- |
| C-C | [CH3] + CC(CN[C]=O)C(F)(F)F | 372.9 |
| C-N | C[C]=O + CC(C[NH])C(F)(F)F | 403.4 |
| C-N | CC([NH])=O + [CH2]C(C)C(F)(F)F | 404.7 |
| C-C | [CH2]NC(C)=O + C[CH]C(F)(F)F | 353.0 |
| C-C | CC(=O)NC[CH]C(F)(F)F + [CH3] | 388.9 |
| C-C | C[CH]CNC(C)=O + F[C](F)F | 421.3 |
| C-F | CC(=O)NCC(C)[C](F)F + [F] | 533.9 |
| C-H | [CH2]C(=O)NCC(C)C(F)(F)F + [H] | 412.0 |
| N-H | CC(=O)[N]CC(C)C(F)(F)F + [H] | 452.5 |
| C-H | CC(=O)N[CH]C(C)C(F)(F)F + [H] | 393.6 |
| C-H | C[C](CNC(C)=O)C(F)(F)F + [H] | 417.8 |
| C-H | [CH2]C(CNC(C)=O)C(F)(F)F + [H] | 429.7 |

**CC(=O)NCC(C)C(N)=O**

| bond | radicals formed | enthalpy of homolysis (kJ/mol) |
| --- | --- | --- |
| C-C | [CH3] + CC(CN[C]=O)C(N)=O | 371.0 |
| C-N | C[C]=O + CC(C[NH])C(N)=O | 405.8 |
| C-N | CC([NH])=O + [CH2]C(C)C(N)=O | 415.4 |
| C-C | [CH2]NC(C)=O + C[CH]C(N)=O | 331.8 |
| C-C | CC(=O)NC[CH]C(N)=O + [CH3] | 359.1 |
| C-C | C[CH]CNC(C)=O + N[C]=O | 372.1 |
| C-N | CC(=O)NCC(C)[C]=O + [NH2] | 417.2 |
| C-H | [CH2]C(=O)NCC(C)C(N)=O + [H] | 411.7 |
| N-H | CC(=O)[N]CC(C)C(N)=O + [H] | 453.6 |
| C-H | CC(=O)N[CH]C(C)C(N)=O + [H] | 390.7 |
| C-H | C[C](CNC(C)=O)C(N)=O + [H] | 384.7 |
| C-H | [CH2]C(CNC(C)=O)C(N)=O + [H] | 425.2 |
| N-H | CC(=O)NCC(C)C([NH])=O + [H] | 472.6 |

**CC(=O)NCC(C)C1CC1**

| bond | radicals formed | enthalpy of homolysis (kJ/mol) |
| --- | --- | --- |
| C-C | [CH3] + CC(CN[C]=O)C1CC1 | 369.2 |
| C-N | C[C]=O + CC(C[NH])C1CC1 | 403.7 |
| C-N | CC([NH])=O + [CH2]C(C)C1CC1 | 404.1 |
| C-C | [CH2]NC(C)=O + C[CH]C1CC1 | 339.6 |
| C-C | CC(=O)NC[CH]C1CC1 + [CH3] | 370.0 |
| C-C | C[CH]CNC(C)=O + [CH]1CC1 | 412.0 |
| C-H | [CH2]C(=O)NCC(C)C1CC1 + [H] | 413.9 |
| N-H | CC(=O)[N]CC(C)C1CC1 + [H] | 448.0 |
| C-H | CC(=O)N[CH]C(C)C1CC1 + [H] | 398.5 |
| C-H | C[C](CNC(C)=O)C1CC1 + [H] | 404.8 |
| C-H | [CH2]C(CNC(C)=O)C1CC1 + [H] | 425.8 |
| C-H | CC(=O)NCC(C)[C]1CC1 + [H] | 444.1 |
| C-H | CC(=O)NCC(C)C1[CH]C1 + [H] | 454.3 |